Computed reaction enthalpies from bond strengths (gas phase, 298.15 K, bond dissociation enthalpies in kcal/mol, ±0.5 kcal/mol):

CCc1nc(S)cs1 + [H][H] -> C + Cc1nc(S)cs1
Broken: C-C in CCc1nc(S)cs1 76.2, H-H in [H][H] 104.1
Formed: C-H in C 104.7, C-H in Cc1nc(S)cs1 88.1
ΔH = 180.3 - 192.8 = -12.5 kcal/mol